Tautomers (computed, isolated molecules, 298.15 K, from a machine-learned potential, ±0.4 kcal/mol)

tautomer A,tautomer B,ΔH (A to B) (kcal/mol),ΔG (A to B) (kcal/mol),B at equilibrium (%)
COCOC(O)=NCBr,COCOC(=O)NCBr,-18.0,-17.9,>99
CC(C)C=CC=C(O)CBr,CC(C)CC=CC(=O)CBr,-5.4,-5.6,>99
CC(C)C=CCC(O)=CBr,CC(C)CC=CC(=O)CBr,-8.9,-9.2,>99
CC(C)CC=CC(O)=CBr,CC(C)CC=CC(=O)CBr,-6.0,-6.4,>99
CC(C)C=CCC(=O)CBr,CC(C)CC=CC(=O)CBr,-2.0,-1.9,96
C=C(O)c1cc(N(C)C)no1,CC(=O)c1cc(N(C)C)no1,-10.8,-11.4,>99
COC=C(O)OC(C)=O,COCC(=O)OC(C)=O,-18.3,-17.9,>99
C=C(O)OC(O)=COC,COCC(=O)OC(C)=O,-42.0,-41.9,>99
C=C(O)OC(=O)COC,COCC(=O)OC(C)=O,-18.9,-19.6,>99
N=c1[nH][nH]c(=N)o1,Nc1nnc(N)o1,-13.9,-14.3,>99
N=c1[nH]nc(N)o1,Nc1nnc(N)o1,-5.2,-4.8,>99
NCC1C=C(O)N(C(F)(F)F)CC1,NCC1CCN(C(F)(F)F)C(=O)C1,-19.8,-19.9,>99